# Computed reaction energies (gas phase, 298.15 K, ±3 kJ/mol)

reaction: ΔH (kJ/mol)
C#CCOc1cc(Cl)cc(OC(C)=O)c1 + Cl = C#CCOc1cccc(OC(C)=O)c1 + ClCl: 121
C#CCOc1cccc(OC=O)c1 + CC = C#CCOc1cccc(OC(C)=O)c1 + C: -43
C#CCOc1cc(OC(C)=O)ccc1Cl + Cl = C#CCOc1cccc(OC(C)=O)c1 + ClCl: 110
C#CC + COc1cccc(OC(C)=O)c1 = C#CCOc1cccc(OC(C)=O)c1 + C: -3
C#CCOc1cccc(O)c1 + CC(=O)O = C#CCOc1cccc(OC(C)=O)c1 + O: 9
C#CC(Cl)Oc1cccc(OC(C)=O)c1 + Cl = C#CCOc1cccc(OC(C)=O)c1 + ClCl: 116
C=CCOc1cccc(OC(C)=O)c1 = C#CCOc1cccc(OC(C)=O)c1 + [H][H]: 179
C#CCOc1cccc(OC(=O)CCl)c1 + Cl = C#CCOc1cccc(OC(C)=O)c1 + ClCl: 96